Heart of single atoms of N, N20, calculated

Start (Å):
N 0.06 1.36 0.06
N 0.67 2.52 0.03
N 1.80 3.11 -0.05
N 2.94 2.99 -0.05
N 3.95 2.24 0.02
N 4.21 1.03 0.04
N 3.80 -0.25 0.06
N 3.04 -1.25 0.07
N 2.25 -2.09 0.03
N 1.17 -2.94 -0.07
N 0.31 -3.87 -0.07
N -1.08 -2.91 -0.06
N -2.02 -2.00 -0.05
N -2.97 -1.14 0.07
N -3.86 -0.28 0.04
N -4.18 1.09 0.05
N -3.85 2.25 0.03
N -2.92 2.99 0.14
N -1.68 3.07 0.04
N -0.55 2.62 -0.10

Relaxed: N12, N6 and N2
Energy released: 706 kcal/mol, ±2%

Relaxed positions (Å):
N -0.27 0.71 -0.94
N 0.57 1.36 -0.24
N 1.44 1.87 0.26
N 4.54 0.89 -0.14
N 5.39 1.76 0.12
N 6.17 2.58 0.21
N 4.23 0.19 1.08
N 3.26 -0.56 0.86
N 2.39 -1.28 0.78
N -0.55 -2.60 -0.41
N 0.19 -3.13 -1.03
N -3.11 -1.40 1.31
N -2.40 -0.56 1.09
N -1.58 0.39 0.99
N -4.44 0.15 -1.82
N -4.19 0.85 -0.97
N -4.06 1.59 0.03
N -3.03 2.61 -0.18
N -1.87 2.27 -0.35
N -1.58 0.83 -0.40

Heated to 2200 K, 1.5 ps at each temperature: 2 N3 and 7 N2 (nitrogen)